# Computed conformers (gas phase, atoms numbered as in the SMILES, hydrogens last, from a machine-learned potential, ±0.4 kJ/mol)

## C[Si](C)(C)/C=C/[C@@H]1C[C@@H]1Oc1ccccc1

| conformer | shape | energy above the lowest (kJ/mol) |
| --- | --- | --- |
| 1 | C1-Si2-C5-C6 -6°; C5-C6-C7-C8 -155°; C8-C9-O10-C11 -145°; C9-O10-C11-C12 -6° | 0.00 |
| 2 | C1-Si2-C5-C6 121°; C5-C6-C7-C8 -148°; C8-C9-O10-C11 -146°; C9-O10-C11-C12 -2° | 0.04 |
| 3 | C1-Si2-C5-C6 59°; C5-C6-C7-C8 -151°; C8-C9-O10-C11 -147°; C9-O10-C11-C12 177° | 4.34 |
| 4 | C1-Si2-C5-C6 0°; C5-C6-C7-C8 -143°; C8-C9-O10-C11 81°; C9-O10-C11-C12 180° | 6.19 |

## C[Si](C)(C)/C=C/[C@@H]1C[C@H]1Oc1ccccc1

| conformer | shape | energy above the lowest (kJ/mol) |
| --- | --- | --- |
| 1 | C1-Si2-C5-C6 4°; C5-C6-C7-C8 28°; C8-C9-O10-C11 153°; C9-O10-C11-C12 177° | 0.00 |
| 2 | C1-Si2-C5-C6 -1°; C5-C6-C7-C8 9°; C8-C9-O10-C11 151°; C9-O10-C11-C12 -1° | 0.13 |
| 3 | C1-Si2-C5-C6 120°; C5-C6-C7-C8 -146°; C8-C9-O10-C11 -83°; C9-O10-C11-C12 -178° | 1.79 |
| 4 | C1-Si2-C5-C6 59°; C5-C6-C7-C8 -152°; C8-C9-O10-C11 150°; C9-O10-C11-C12 177° | 2.42 |
| 5 | C1-Si2-C5-C6 120°; C5-C6-C7-C8 -13°; C8-C9-O10-C11 -82°; C9-O10-C11-C12 -180° | 4.06 |

## C[Si](C)(C)/C=C\[C@@H]1C[C@@H]1S(C)(=O)=O

| conformer | shape | energy above the lowest (kJ/mol) |
| --- | --- | --- |
| 1 | C1-Si2-C5-C6 -171°; C5-C6-C7-C8 -165°; C8-C9-S10-C11 -139° | 0.00 |
| 2 | C1-Si2-C5-C6 113°; C5-C6-C7-C8 -161°; C8-C9-S10-C11 -139° | 3.32 |
| 3 | C1-Si2-C5-C6 -41°; C5-C6-C7-C8 -175°; C8-C9-S10-C11 91° | 7.90 |
| 4 | C1-Si2-C5-C6 1°; C5-C6-C7-C8 168°; C8-C9-S10-C11 94° | 8.74 |